Reaction thermochemistry (calculated, isolated molecules, 298.15 K, machine-learned potential, ±0.7 kcal/mol):

| reaction | type | heat of reaction (kcal/mol) |
| --- | --- | --- |
| O=C(CCO)C(=O)c1ccccc1 + CN = CN=C(CCO)C(=O)c1ccccc1 + O | imine formation with methylamine | -4.0 |
| O=C(CO)C(=O)C(F)F + CO = COC(O)(CO)C(=O)C(F)F | addition of methanol to the carbonyl group | -14.0 |
| O=C(CO)C(=O)C1CCC1 + NO = O=C(C(CO)=NO)C1CCC1 + O | oxime formation | -13.1 |
| O=C(Cc1ccccc1)C(=O)C(F)(F)F + CN = CN=C(Cc1ccccc1)C(=O)C(F)(F)F + O | imine formation with methylamine | -5.8 |